Bond dissociation enthalpy by substituent, calculated (gas phase, 298.15 K, machine-learned potential, ±2 kJ/mol)

substituent	molecule	product	bond dissociation enthalpy (kJ/mol)
hydroxymethyl	NC(CO)C(=O)NCCO	[NH]C(CO)C(=O)NCCO + [H]	423.2
methylthio	CSCNC(=O)C(N)CO	CSCNC(=O)C([NH])CO + [H]	423.4
phenyl	NC(CO)C(=O)NCc1ccccc1	[NH]C(CO)C(=O)NCc1ccccc1 + [H]	422.4
isopropyl	CC(C)CNC(=O)C(N)CO	CC(C)CNC(=O)C([NH])CO + [H]	426.2
methylsulfonyl	CS(=O)(=O)CNC(=O)C(N)CO	CS(=O)(=O)CNC(=O)C([NH])CO + [H]	428.8
trifluoromethyl	NC(CO)C(=O)NCC(F)(F)F	[NH]C(CO)C(=O)NCC(F)(F)F + [H]	425.7
acetoxy	CC(=O)OCNC(=O)C(N)CO	CC(=O)OCNC(=O)C([NH])CO + [H]	424.1
methyl	CCNC(=O)C(N)CO	CCNC(=O)C([NH])CO + [H]	422.6
4-nitrophenyl	NC(CO)C(=O)NCc1ccc([N+](=O)[O-])cc1	[NH]C(CO)C(=O)NCc1ccc([N+](=O)[O-])cc1 + [H]	423.1
amino	NCNC(=O)C(N)CO	[NH]C(CO)C(=O)NCN + [H]	426.8
carboxy	NC(CO)C(=O)NCC(=O)O	[NH]C(CO)C(=O)NCC(=O)O + [H]	422.3
ethyl	CCCNC(=O)C(N)CO	CCCNC(=O)C([NH])CO + [H]	426.0
benzyl	NC(CO)C(=O)NCCc1ccccc1	[NH]C(CO)C(=O)NCCc1ccccc1 + [H]	422.6
tert-butyl	CC(C)(C)CNC(=O)C(N)CO	CC(C)(C)CNC(=O)C([NH])CO + [H]	422.9
nitro	NC(CO)C(=O)NC[N+](=O)[O-]	[NH]C(CO)C(=O)NC[N+](=O)[O-] + [H]	427.9
methoxy	COCNC(=O)C(N)CO	COCNC(=O)C([NH])CO + [H]	427.1
dimethylamino	CN(C)CNC(=O)C(N)CO	CN(C)CNC(=O)C([NH])CO + [H]	425.8
acetamido	CC(=O)NCNC(=O)C(N)CO	CC(=O)NCNC(=O)C([NH])CO + [H]	428.6
carbamoyl	NC(=O)CNC(=O)C(N)CO	[NH]C(CO)C(=O)NCC(N)=O + [H]	425.0
bromo	NC(CO)C(=O)NCBr	[NH]C(CO)C(=O)NCBr + [H]	426.4